Calculated positions (Å), a relaxed molecule. Atoms in no particular order

atom x y z
H1 2.993 -1.296 0.051
O2 -2.334 1.047 -1.316
N3 1.048 -0.118 1.495
H4 -0.007 0.008 3.292
N5 -0.332 -0.882 -1.841
C6 -3.240 0.336 -2.172
C7 2.055 -1.175 -0.467
H8 2.308 0.553 2.987
O9 -1.318 1.611 0.837
C10 1.931 -1.619 -1.774
H11 -2.668 -0.247 -2.887
H12 0.570 -1.815 -3.434
H13 2.844 -0.971 2.268
C14 -0.452 2.612 0.297
H15 0.537 2.192 0.117
C16 -0.220 -0.437 -0.582
H17 -0.846 -0.897 2.034
C18 0.125 -0.694 2.472
H19 -0.866 3.016 -0.624
H20 3.027 0.555 1.374
H21 2.766 -2.081 -2.280
H22 -3.839 1.087 -2.677
H23 -3.878 -0.314 -1.578
O24 -2.657 -0.528 0.692
H25 -0.382 3.393 1.047
P26 -1.751 0.366 -0.022
C27 0.713 -1.473 -2.418
C28 0.960 -0.591 0.183
C29 2.380 0.002 2.051
H30 0.530 -1.633 2.872

Bonds of each atom but hydrogen, with their lengths:
O2: C6 1.435, P26 1.574
N3: C18 1.462, C28 1.397, C29 1.448
N5: C16 1.340, C27 1.332
C6: O2 1.435, H11 1.085, H22 1.085, H23 1.087
C7: H1 1.078, C10 1.386, C28 1.401
O9: C14 1.430, P26 1.573
C10: C7 1.386, H21 1.080, C27 1.385
C14: O9 1.430, H15 1.089, H19 1.088, H25 1.085
C16: N5 1.340, P26 1.817, C28 1.415
C18: N3 1.462, H4 1.087, H17 1.084, H30 1.098
O24: P26 1.459
P26: O2 1.574, O9 1.573, C16 1.817, O24 1.459
C27: N5 1.332, C10 1.385, H12 1.082
C28: N3 1.397, C7 1.401, C16 1.415
C29: N3 1.448, H8 1.089, H13 1.100, H20 1.088

Double bond: O24=P26
Aromatic bonds: N5:C16, N5:C27, C7:C10, C7:C28, C10:C27, C16:C28

SMILES: COP(=O)(OC)c1ncccc1N(C)C

Atoms in the order of the SMILES: C6, O2, P26, O24, O9, C14, C16, N5, C27, C10, C7, C28, N3, C18, C29